Isomers (calculated, isolated molecules, 298.15 K)

**C13H7BrClN5OS (±0.3 kcal/mol)**

isomer	relative enthalpy (kcal/mol)
O=C(/C(=C/S)n1nc(Br)nc1Cl)c1cc2ncccc2cn1	0.0
O=C(/C(=C\S)n1nc(Br)nc1Cl)c1cc2ncccc2cn1	0.2

**C13H16O2 (±0.2 kcal/mol)**

isomer	relative enthalpy (kcal/mol)
COc1ccc(/C=C/C=C/CCO)cc1	0.0
COc1ccc(/C=C/C=C\CCO)cc1	0.9
COc1ccc(/C=C\C=C\CCO)cc1	2.6
COc1ccc(/C=C\C=C/CCO)cc1	5.0

**C8H10O2S2 (±0.5 kcal/mol)**

isomer	relative enthalpy (kcal/mol)
C#C[C@H]1CCS[C@H](C(=O)O)SC1	3.5
CS(=O)(=O)c1cscc1C1CC1	0.0